## Enthalpies of homolysis (calculated, isolated molecules, 298.15 K, some bonds left out, machine-learned potential, ±2 kJ/mol)

### C#CCCC(=O)OOC

bond,radicals formed,enthalpy of homolysis (kJ/mol)
C-H,[C]#CCCC(=O)OOC + [H],558.5
C-C,[C]#C + [CH2]CC(=O)OOC,522.6
C-H,C#CC[CH]C(=O)OOC + [H],399.9
C-H,C#C[CH]CC(=O)OOC + [H],375.1
C-O,C#CCC[C]=O + CO[O],324.5
C-C,C#C[CH2] + [CH2]C(=O)OOC,314.6
C-O,C#CCCC(=O)O[O] + [CH3],314.3
O-O,C#CCCC([O])=O + C[O],155.8

### OB(O)C1CN1

bond,radicals formed,enthalpy of homolysis (kJ/mol)
B-O,[OH] + O[B]C1CN1,630.9
O-H,[O]B(O)C1CN1 + [H],484.5
C-B,O[B]O + [CH]1CN1,468.8
C-H,OB(O)C1[CH]N1 + [H],439.4
C-H,OB(O)[C]1CN1 + [H],419.0
N-H,OB(O)C1C[N]1 + [H],398.1

### OC1CCN(S)CC1

bond,radicals formed,enthalpy of homolysis (kJ/mol)
O-H,[O]C1CCN(S)CC1 + [H],443.6
C-H,OC1[CH]CN(S)CC1 + [H],424.3
C-O,[OH] + SN1CC[CH]CC1,400.5
C-H,O[C]1CCN(S)CC1 + [H],394.6
C-H,OC1C[CH]N(S)CC1 + [H],391.4
S-H,OC1CCN([S])CC1 + [H],295.5
N-S,OC1CC[N]CC1 + [SH],263.6

### CC12CCCC1CC2

bond,radicals formed,enthalpy of homolysis (kJ/mol)
C-H,CC12CCC[C]1CC2 + [H],428.4
C-H,[CH2]C12CCCC1CC2 + [H],419.4
C-H,CC12[CH]CC1CCC2 + [H],416.2
C-H,CC12C[CH]CC1CC2 + [H],414.6
C-H,CC12C[CH]C1CCC2 + [H],413.8
C-H,CC12[CH]CCC1CC2 + [H],410.8
C-H,CC12CC[CH]C1CC2 + [H],408.8
C-C,[CH3] + C1C[C]2CCC2C1,392.6

### CC12CCSC1OC2N

bond,radicals formed,enthalpy of homolysis (kJ/mol)
N-H,CC12CCSC1OC2[NH] + [H],426.3
C-H,[CH2]C12CCSC1OC2N + [H],422.1
C-H,CC12CCS[C]1OC2N + [H],414.3
C-H,CC12[CH]CSC1OC2N + [H],411.9
C-H,CC12CCSC1O[C]2N + [H],399.3
C-C,[CH3] + NC1OC2SCC[C]12,398.1
C-H,CC12C[CH]SC1OC2N + [H],386.7
C-N,CC12[CH]OC1SCC2 + [NH2],384.2

### C=C(C)C1C=CCCC1

bond,radicals formed,enthalpy of homolysis (kJ/mol)
C-H,[CH]=C(C)C1C=CCCC1 + [H],468.7
C-H,C=C(C)C1[C]=CCCC1 + [H],458.3
C-H,C=C(C)C1C=[C]CCC1 + [H],456.4
C-H,C=C(C)C1C=CC[CH]C1 + [H],414.5
C-C,C=[C]C1C=CCCC1 + [CH3],413.1
C-H,C=C(C)C1[CH]CCC=C1 + [H],412.9
C-H,[CH2]C(=C)C1C=CCCC1 + [H],369.1
C-H,C=C(C)C1C=C[CH]CC1 + [H],351.4
C-C,C=[C]C + [CH]1C=CCCC1,342.6
C-H,C=C(C)[C]1C=CCCC1 + [H],314.1

### CC(CCC=O)[N+](=O)[O-]

bond,radicals formed,enthalpy of homolysis (kJ/mol)
C-H,[CH2]C(CCC=O)[N+](=O)[O-] + [H],431.6
C-H,CC([CH]CC=O)[N+](=O)[O-] + [H],420.5
C-H,C[C](CCC=O)[N+](=O)[O-] + [H],390.3
C-H,CC(C[CH]C=O)[N+](=O)[O-] + [H],384.9
C-H,CC(CC[C]=O)[N+](=O)[O-] + [H],378.0
C-C,[CH3] + O=CCC[CH][N+](=O)[O-],368.8
C-C,C[CH][N+](=O)[O-] + [CH2]CC=O,366.3
C-C,[CH2]C(C)[N+](=O)[O-] + [CH2]C=O,356.6
C-C,[CH2]CC(C)[N+](=O)[O-] + [CH]=O,354.6
C-N,C[CH]CCC=O + O=[N+][O-],266.1